Electron affinities of radicals, computed (gas phase, 298.15 K, from a machine-learned potential, ±0.5 kcal/mol)

radical: anion, electron affinity (kcal/mol)
[O]B(O)C=C(O)CB(O)O: [O-]B(O)C=C(O)CB(O)O, 79.4
[O]C(=CB(O)O)CB(O)O: [O-]C(=CB(O)O)CB(O)O, 70.1
[O]B(O)CC(O)=CB(O)O: [O-]B(O)CC(O)=CB(O)O, 88.8